Computed conformers (gas phase, atoms numbered as in the SMILES, hydrogens last, ±0.004 eV)

CC(C)(C)/C(=N/[C@@]1(N)C[C@]1(F)CCO)c1[nH]c(Br)nc1C(=O)O

conformer: shape | energy above the lowest (eV)
1: C1-C2-C5-N6 119°; C5-N6-C7-N8 -116°; N6-C7-N8-H33 -48°; C9-C10-C12-C13 -11°; C10-C12-C13-O14 -77°; hydrogen bond N8-H···O22 2.17 Å; hydrogen bond O14-H···N8 1.87 Å; hydrogen bond O23-H···N19 2.09 Å | 0.000
2: C1-C2-C5-N6 -118°; C5-N6-C7-N8 80°; N6-C7-N8-H33 75°; C9-C10-C12-C13 77°; C10-C12-C13-O14 -67°; hydrogen bond N8-H···O22 2.17 Å | 0.076
3: C1-C2-C5-N6 -41°; C5-N6-C7-N8 57°; N6-C7-N8-H33 -120°; C9-C10-C12-C13 -155°; C10-C12-C13-O14 75°; hydrogen bond N8-H···O14 2.07 Å; hydrogen bond O14-H···N19 2.24 Å | 0.096
4: C1-C2-C5-N6 53°; C5-N6-C7-N8 82°; N6-C7-N8-H33 62°; C9-C10-C12-C13 -156°; C10-C12-C13-O14 -173°; hydrogen bond N16-H···N8 2.05 Å; hydrogen bond O23-H···N19 2.07 Å | 0.148
5: C1-C2-C5-N6 -56°; C5-N6-C7-N8 -88°; N6-C7-N8-H33 -172°; C9-C10-C12-C13 7°; C10-C12-C13-O14 -72°; hydrogen bond N8-H···O14 2.02 Å; hydrogen bond N16-H···N8 2.00 Å | 0.163

CC(C)(C)/C(=N\[C@@]1(N)C[C@@]1(F)CCO)c1[nH]c(Br)nc1C(=O)O

1: C1-C2-C5-N6 82°; C5-N6-C7-N8 -62°; N6-C7-N8-H33 115°; C9-C10-C12-C13 151°; C10-C12-C13-O14 -179°; hydrogen bond O23-H···N19 2.13 Å | 0.000
2: C1-C2-C5-N6 152°; C5-N6-C7-N8 -101°; N6-C7-N8-H33 -168°; C9-C10-C12-C13 150°; C10-C12-C13-O14 -177°; hydrogen bond O14-H···O22 2.19 Å; hydrogen bond O23-H···N19 2.07 Å | 0.009
3: C1-C2-C5-N6 -154°; C5-N6-C7-N8 -64°; N6-C7-N8-H33 178°; C9-C10-C12-C13 -79°; C10-C12-C13-O14 -72° | 0.054
4: C1-C2-C5-N6 87°; C5-N6-C7-N8 -62°; N6-C7-N8-H33 -69°; C9-C10-C12-C13 152°; C10-C12-C13-O14 -180° | 0.061
5: C1-C2-C5-N6 158°; C5-N6-C7-N8 53°; N6-C7-N8-H33 -151°; C9-C10-C12-C13 -77°; C10-C12-C13-O14 178° | 0.170

CC(C)(C)/C(=N\[C@@]1(N)C[C@]1(F)CCO)c1[nH]c(Br)nc1C(=O)O

1: C1-C2-C5-N6 -24°; C5-N6-C7-N8 84°; N6-C7-N8-H33 56°; C9-C10-C12-C13 -67°; C10-C12-C13-O14 59°; hydrogen bond O14-H···N8 1.97 Å; hydrogen bond O23-H···N19 2.13 Å | 0.000
2: C1-C2-C5-N6 94°; C5-N6-C7-N8 80°; N6-C7-N8-H33 -54°; C9-C10-C12-C13 72°; C10-C12-C13-O14 -179°; hydrogen bond O23-H···N19 2.12 Å | 0.061
3: C1-C2-C5-N6 93°; C5-N6-C7-N8 80°; N6-C7-N8-H33 -53°; C9-C10-C12-C13 74°; C10-C12-C13-O14 -69°; hydrogen bond O23-H···N19 2.12 Å | 0.066
4: C1-C2-C5-N6 39°; C5-N6-C7-N8 -86°; N6-C7-N8-H33 -66°; C9-C10-C12-C13 -162°; C10-C12-C13-O14 66°; hydrogen bond N8-H···O14 2.18 Å | 0.083
5: C1-C2-C5-N6 -32°; C5-N6-C7-N8 79°; N6-C7-N8-H33 -56°; C9-C10-C12-C13 -162°; C10-C12-C13-O14 -169°; hydrogen bond O23-H···N19 2.13 Å | 0.142

CC(C)(C)/C(=N/O)[C@@H]1CCNC[C@@H]1Cl

1: C1-C2-C5-N6 112°; C5-N6-O7-H24 178°; C2-C5-C8-C9 19°; C5 on C8 equatorial; Cl14 on C13 axial | 0.000
2: C1-C2-C5-N6 59°; C5-N6-O7-H24 177°; C2-C5-C8-C9 29°; C5 on C8 equatorial; Cl14 on C13 axial | 0.045
3: C1-C2-C5-N6 -163°; C5-N6-O7-H24 179°; C2-C5-C8-C9 -156°; C5 on C8 equatorial; Cl14 on C13 axial | 0.074
4: C1-C2-C5-N6 -2°; C5-N6-O7-H24 177°; C2-C5-C8-C9 -103°; C5 on C8 axial; Cl14 on C13 equatorial | 0.126

CC(C)(C)/C(=N/O)[C@@H]1CCNC[C@H]1Cl

1: C1-C2-C5-N6 -145°; C5-N6-O7-H24 -178°; C2-C5-C8-C9 54°; C5 on C8 equatorial; Cl14 on C13 equatorial | 0.000
2: C1-C2-C5-N6 1°; C5-N6-O7-H24 180°; C2-C5-C8-C9 -110° | 0.092
3: C1-C2-C5-N6 123°; C5-N6-O7-H24 -180°; C2-C5-C8-C9 -124°; C5 on C8 axial; Cl14 on C13 axial | 0.096
4: C1-C2-C5-N6 118°; C5-N6-O7-H24 178°; C2-C5-C8-C9 -108° | 0.101

CC(C)(C)/C(=N\O)[C@@H]1CCNC[C@@H]1Cl

1: C1-C2-C5-N6 -172°; C5-N6-O7-H24 -179°; C2-C5-C8-C9 -158°; C5 on C8 equatorial; Cl14 on C13 axial | 0.000
2: C1-C2-C5-N6 54°; C5-N6-O7-H24 179°; C2-C5-C8-C9 -77°; C5 on C8 equatorial; Cl14 on C13 axial | 0.133
3: C1-C2-C5-N6 176°; C5-N6-O7-H24 -179°; C2-C5-C8-C9 38°; C5 on C8 equatorial; Cl14 on C13 axial | 0.194